Electron affinities of radicals (calculated, gas phase, 298.15 K, ±2 kJ/mol)

radical,anion,electron affinity (kJ/mol)
[CH2]C(=O)NC(CO)CO,[CH2-]C(=O)NC(CO)CO,190.6